Reaction enthalpies from bond strengths, computed (gas phase, 298.15 K, bond dissociation enthalpies in kJ/mol, ±2 kJ/mol)

FC(F)(F)CCCc1ccccc1 + hydrogen chloride (Cl) → FC(F)(F)CCCc1cccc(Cl)c1 + hydrogen ([H][H])
Broken: C-H in FC(F)(F)CCCc1ccccc1 471.3, Cl-H in hydrogen chloride (Cl) 431.1
Formed: C-Cl in FC(F)(F)CCCc1cccc(Cl)c1 405.3, H-H in hydrogen ([H][H]) 435.4
ΔH = 902.4 - 840.7 = 61.7 kJ/mol